Electron affinities of radicals (calculated, isolated molecules, 298.15 K, ±2 kJ/mol)

radical,anion,electron affinity (kJ/mol)
[C]#Cc1cc(C(C)(C)C)[nH]n1,[C-]#Cc1cc(C(C)(C)C)[nH]n1,287
C#CC1=N[N]C(C(C)(C)C)=C1,C#Cc1cc(C(C)(C)C)[n-]n1,295
[C]#Cc1cc(C(C)=O)n[nH]1,[C-]#Cc1cc(C(C)=O)n[nH]1,354
C#Cc1cc(C([CH2])=O)n[nH]1,C#Cc1cc(C([CH2-])=O)n[nH]1,190
C#CC1=CC(C(C)=O)=N[N]1,C#Cc1cc(C(C)=O)n[n-]1,357